**Reaction energies, computed (isolated molecules, 298.15 K, ±0.03 eV)**

{"reaction": "c1cc(C2CO2)n[nH]1 + nitric acid (O[N+](=O)[O-]) -> O=[N+]([O-])c1cc(C2CO2)n[nH]1 + water (O)", "reaction_enthalpy_ev": -1.126}
{"reaction": "c1cc(C2CO2)n[nH]1 + nitric acid (O[N+](=O)[O-]) -> O=[N+]([O-])c1c[nH]nc1C1CO1 + water (O)", "reaction_enthalpy_ev": -1.106}
{"reaction": "C=CC=CC1CCC1 + hydrogen bromide (Br) -> C=CCC(Br)C1CCC1", "reaction_enthalpy_ev": -0.613}
{"reaction": "C=CC=CC1CCC1 + hydrogen bromide (Br) -> BrCCC=CC1CCC1", "reaction_enthalpy_ev": -0.505}
{"reaction": "O=C(O)CC(=O)CCl + hydrogen ([H][H]) -> O=C(O)CC(O)CCl", "reaction_enthalpy_ev": -0.843}
{"reaction": "O=C(O)CC(=O)CCl -> CC(=O)CCl + carbon dioxide (O=C=O)", "reaction_enthalpy_ev": -0.386}
{"reaction": "FC1C=CC2=CC=CC21 + bromine (BrBr) -> FC1C=CC2(Br)C(Br)C=CC12", "reaction_enthalpy_ev": -1.281}
{"reaction": "FC1C=CC2=CC=CC21 + chlorine (ClCl) -> FC1(Cl)C=CC2=CC=CC21 + hydrogen chloride (Cl)", "reaction_enthalpy_ev": -1.345}